Acidities, calculated (isolated molecules, 298.15 K, ±0.02 eV)

O=C(CC1CC1)NCc1ccco1

ion formed	atom	deprotonation enthalpy (eV)
O=C(CC1CC1)[N-]Cc1ccco1	N	15.382
O=C([CH-]C1CC1)NCc1ccco1	C	16.062

CSc1ccc(S(C)=O)[nH]1

ion formed	atom	deprotonation enthalpy (eV)
CSc1ccc(S(C)=O)[n-]1	N	14.624
[CH2-]S(=O)c1ccc(SC)[nH]1	C	15.795

NCCS(=O)(=O)NCC(F)(F)F

ion formed	atom	deprotonation enthalpy (eV)
NCCS(=O)(=O)[N-]CC(F)(F)F	N	14.596
NC[CH-]S(=O)(=O)NCC(F)(F)F	C	15.531